Distorted molecules: calculated positions (Å), relaxed positions (Å), forces (kcal/mol/Å, ±0.2) and work on the way back, half of force times distance (kcal/mol); atoms in the order of the SMILES, hydrogens last

O=C(CCO)Cc1ccc(F)cc1

atom x y z x0 y0 z0 Fx Fy Fz work
O1 1.337 -1.966 0.858 1.306 -1.930 0.873 -1.8 69.1 -65.2 0.8
C2 1.263 -1.014 0.009 1.266 -1.026 0.061 1.0 -38.8 66.4 2.0
C3 2.076 0.307 0.182 2.092 0.226 0.218 17.5 -85.0 21.7 4.0
C4 2.731 0.290 1.569 2.762 0.321 1.576 61.4 48.9 -12.5 1.7
O5 3.741 -0.686 1.833 3.719 -0.701 1.767 18.2 61.5 -18.2 -0.1
C6 0.271 -1.077 -1.163 0.344 -1.095 -1.138 93.7 34.1 32.5 3.5
C7 -0.857 -0.281 -0.865 -0.921 -0.324 -0.839 -110.5 -30.0 77.1 5.2
C8 -1.204 0.832 -1.561 -1.249 0.833 -1.542 -37.3 -9.7 40.1 1.2
C9 -2.364 1.480 -1.252 -2.407 1.546 -1.250 -63.7 49.7 16.0 3.0
C10 -3.170 0.996 -0.216 -3.227 1.082 -0.239 -67.2 99.3 -38.1 6.6
F11 -4.363 1.776 0.074 -4.349 1.762 0.050 51.1 -29.4 -14.7 0.7
C12 -3.030 -0.100 0.502 -2.933 -0.060 0.485 67.2 -73.6 29.1 1.5
C13 -1.827 -0.810 0.217 -1.773 -0.759 0.178 49.3 15.3 -42.2 2.5
H14 2.866 0.193 -0.573 2.847 0.226 -0.573 -5.5 16.8 -1.5 0.3
H15 1.401 1.111 0.072 1.446 1.090 0.036 -9.4 25.7 -10.0 -0.3
H16 3.275 1.267 1.721 3.296 1.265 1.659 -13.8 -19.0 -7.6 0.1
H17 2.056 0.242 2.352 2.001 0.294 2.360 -43.0 -3.1 28.4 1.2
H18 3.269 -1.463 1.793 3.223 -1.526 1.782 -30.9 -70.1 -0.9 2.9
H19 0.859 -0.751 -1.986 0.837 -0.666 -2.010 2.8 12.9 -25.1 0.8
H20 0.119 -2.056 -1.262 0.120 -2.142 -1.332 -26.8 -89.6 -13.8 4.3
H21 -0.647 1.206 -2.306 -0.598 1.181 -2.333 50.0 24.5 -59.1 1.7
H22 -2.768 2.442 -1.724 -2.677 2.440 -1.792 23.0 -37.5 11.7 0.7
H23 -3.660 -0.367 1.332 -3.602 -0.386 1.268 -6.0 -1.7 -3.2 -0.1
H24 -1.464 -1.751 0.729 -1.522 -1.651 0.736 -19.0 29.6 -11.0 2.0

Sum of the work: 46.5 kcal/mol. Energy above the relaxed shape: 47.8 kcal/mol

CSC(=O)CC(=O)CCl

atom x y z x0 y0 z0 Fx Fy Fz work
C1 -2.651 1.407 0.804 -2.680 1.364 0.768 2.6 -34.4 -30.4 1.2
S2 -0.949 1.934 0.443 -1.004 1.905 0.411 -21.6 -3.8 10.2 0.5
C3 -0.386 0.430 -0.214 -0.390 0.417 -0.299 -32.7 -15.4 -18.9 1.0
O4 -1.037 -0.586 -0.380 -1.053 -0.588 -0.413 -6.6 8.3 13.6 -0.2
C5 0.942 0.556 -0.754 1.039 0.522 -0.792 98.4 -39.3 -31.1 6.0
C6 1.745 -0.870 -0.878 1.707 -0.832 -0.907 -33.0 36.2 -70.8 2.3
O7 2.251 -1.171 -1.975 2.283 -1.170 -1.913 -18.2 9.5 71.2 1.9
C8 1.602 -1.796 0.282 1.633 -1.792 0.264 43.2 -12.9 -0.1 0.6
Cl9 1.679 -0.961 1.849 1.680 -0.961 1.837 -4.6 -2.6 -3.6 0.0
H10 -3.151 2.262 1.192 -3.200 2.222 1.185 -11.5 8.6 10.6 0.1
H11 -2.640 0.518 1.445 -2.660 0.551 1.486 2.6 14.2 7.9 0.4
H12 -3.157 1.008 -0.116 -3.166 1.037 -0.146 13.2 19.1 13.4 0.0
H13 1.577 1.110 -0.076 1.613 1.161 -0.119 2.1 14.5 0.9 0.4
H14 1.040 0.970 -1.788 1.037 0.978 -1.781 -12.1 -3.4 21.8 0.1
H15 0.719 -2.377 0.178 0.690 -2.330 0.210 -24.0 -1.1 2.1 0.4
H16 2.425 -2.509 0.238 2.470 -2.479 0.208 2.2 2.5 3.3 0.0

Sum of the work: 14.8 kcal/mol. Energy above the relaxed shape: 15.1 kcal/mol

C=C[C@@H](C#N)C[C@@H](C=C)[N+](=O)[O-]

atom x y z x0 y0 z0 Fx Fy Fz work
C1 -1.665 3.235 0.153 -1.665 3.235 0.153 -1.0 1.3 0.4 0.0
C2 -1.032 2.338 -0.595 -1.032 2.338 -0.595 2.9 -1.7 4.3 0.0
C3 0.021 1.377 -0.106 0.021 1.377 -0.106 8.2 5.4 39.5 0.0
C4 0.374 1.614 1.394 0.355 1.603 1.304 -80.9 -48.4 -378.0 18.0
N5 0.591 1.742 2.427 0.591 1.742 2.427 68.9 40.6 327.0 0.0
C6 -0.439 -0.077 -0.305 -0.439 -0.077 -0.305 1.3 3.2 3.8 0.0
C7 0.630 -1.106 0.028 0.630 -1.106 0.028 0.4 -0.2 -0.1 0.0
C8 0.158 -2.508 -0.188 0.158 -2.508 -0.188 0.0 0.2 -0.5 0.0
C9 0.159 -3.419 0.780 0.159 -3.419 0.780 0.1 -0.2 0.7 0.0
N10 1.819 -0.861 -0.877 1.819 -0.861 -0.877 -0.8 -0.2 0.0 0.0
O11 2.903 -0.688 -0.350 2.903 -0.688 -0.350 0.3 0.0 0.1 0.0
O12 1.604 -0.849 -2.080 1.604 -0.849 -2.080 0.2 0.2 -0.1 0.0
H13 -1.448 3.354 1.207 -1.448 3.354 1.207 -0.1 -0.1 -0.5 0.0
H14 -2.416 3.879 -0.280 -2.416 3.879 -0.280 0.2 -0.2 0.3 0.0
H15 -1.264 2.241 -1.648 -1.264 2.241 -1.648 0.2 -0.2 -0.2 0.0
H16 0.935 1.541 -0.687 0.935 1.541 -0.687 0.2 0.4 3.9 0.0
H17 -1.300 -0.271 0.333 -1.300 -0.271 0.333 -0.1 -0.4 -0.3 0.0
H18 -0.747 -0.207 -1.342 -0.747 -0.207 -1.342 0.1 0.3 -0.1 0.0
H19 1.020 -0.974 1.034 1.020 -0.974 1.034 0.0 0.0 0.2 0.0
H20 -0.202 -2.742 -1.182 -0.202 -2.742 -1.182 0.0 -0.1 0.0 0.0
H21 -0.210 -4.419 0.605 -0.210 -4.419 0.605 0.0 0.1 0.1 0.0
H22 0.525 -3.187 1.772 0.525 -3.187 1.772 -0.2 -0.1 -0.4 0.0

Sum of the work: 18.0 kcal/mol. Energy above the relaxed shape: 16.8 kcal/mol